# Computed electron affinities of radicals (gas phase, 298.15 K, machine-learned potential, ±1.8 kJ/mol)

| radical | anion | electron affinity (kJ/mol) |
| --- | --- | --- |
| [C]#CCC(C)=N | [C-]#CCC(C)=N | 305.2 |